## Conformers of C=CC[C@@H]1N[C@@H]1[S@](C)=O (calculated, gas phase, atoms numbered as in the SMILES, hydrogens last, machine-learned potential, ±0.4 kJ/mol)

conformer  shape                                                                                 ΔE (kJ/mol)
1          C1-C2-C3-C4 -118°; C2-C3-C4-N5 153°; N5-C6-S7-C8 88°; hydrogen bond N5-H···O9 2.26 Å  0.0
2          C1-C2-C3-C4 113°; C2-C3-C4-N5 154°; N5-C6-S7-C8 92°; hydrogen bond N5-H···O9 2.21 Å   0.4
3          C1-C2-C3-C4 -119°; C2-C3-C4-N5 -80°; N5-C6-S7-C8 92°; hydrogen bond N5-H···O9 2.20 Å  1.9
4          C1-C2-C3-C4 120°; C2-C3-C4-N5 -74°; N5-C6-S7-C8 93°; hydrogen bond N5-H···O9 2.22 Å   1.9